**Geometry and vibrations (calculated, isolated molecules, Å, at the energy minimum)**

C#CC[C@H]1CC[C@@H]1CC=C, C10H14

24
C10H14
C -1.190 2.051 -2.813
C -1.094 2.171 -1.617
C -0.952 2.287 -0.166
C 0.081 1.325 0.396
C 0.203 1.205 1.930
C 0.425 -0.313 1.748
C -0.206 -0.194 0.343
C 0.384 -1.014 -0.791
C 0.145 -2.478 -0.600
C 1.105 -3.384 -0.419
H -1.280 1.954 -3.866
H -0.681 3.315 0.086
H -1.918 2.090 0.304
H 1.058 1.525 -0.050
H -0.755 1.409 2.410
H 0.980 1.782 2.426
H 1.486 -0.555 1.671
H -0.039 -0.988 2.463
H -1.287 -0.357 0.406
H -0.055 -0.679 -1.734
H 1.459 -0.824 -0.846
H -0.892 -2.800 -0.587
H 2.149 -3.099 -0.425
H 0.875 -4.429 -0.270

Frequencies (harmonic, cm-1): 53, 61, 74, 98, 152, 174, 238, 322, 338, 395, 413, 446, 493, 609, 644, 647, 663, 804, 819, 883, 891, 931, 934, 947, 956, 963, 1016, 1042, 1053, 1095, 1122, 1143, 1157, 1212, 1227, 1252, 1254, 1263, 1284, 1292, 1316, 1329, 1334, 1377, 1404, 1458, 1480, 1485, 1490, 1508, 1693, 2172, 3021, 3026, 3031, 3048, 3056, 3059, 3072, 3076, 3116, 3128, 3136, 3144, 3233, 3462
Zero-point energy: 550.4 kJ/mol
Entropy at 298.15 K (vibrations below 60 cm^-1 counted as 60): 433.7 J/(mol K)
Rotational constants (GHz): 1.776, 0.874, 0.616

Cl/C(=C\c1ccncc1)C1CC1, C10H10ClN

22
C10H10ClN
Cl 2.067 -0.571 1.306
C 0.888 -0.956 0.087
C -0.260 -0.280 -0.045
C -0.772 0.881 0.689
C 0.017 1.889 1.247
C -0.603 2.950 1.895
N -1.924 3.081 2.032
C -2.675 2.121 1.488
C -2.156 1.027 0.811
C 1.290 -2.112 -0.740
C 0.768 -2.289 -2.135
C 2.197 -1.879 -1.921
H -0.937 -0.685 -0.787
H 1.092 1.865 1.170
H -0.001 3.740 2.327
H -3.746 2.235 1.595
H -2.823 0.289 0.385
H 1.486 -3.012 -0.173
H 0.094 -1.542 -2.525
H 0.569 -3.297 -2.461
H 2.453 -0.853 -2.140
H 2.977 -2.601 -2.105

Frequencies (harmonic, cm-1): 26, 60, 77, 122, 186, 201, 254, 321, 386, 413, 428, 532, 573, 634, 665, 692, 752, 787, 813, 832, 854, 882, 889, 902, 948, 982, 1004, 1009, 1036, 1058, 1087, 1093, 1112, 1130, 1149, 1202, 1223, 1233, 1246, 1275, 1320, 1368, 1407, 1444, 1472, 1514, 1530, 1596, 1643, 1697, 3150, 3156, 3164, 3165, 3171, 3175, 3191, 3232, 3239, 3251
Zero-point energy: 460.3 kJ/mol
Entropy at 298.15 K (vibrations below 60 cm^-1 counted as 60): 434.0 J/(mol K)
Rotational constants (GHz): 1.796, 0.441, 0.376

C#C/C=C\C=C/S, C6H6S

13
C6H6S
C 2.506 2.093 0.226
C 2.077 0.982 0.431
C 1.588 -0.331 0.677
C 0.340 -0.737 0.360
C -0.652 0.103 -0.267
C -1.897 -0.295 -0.583
S -2.512 -1.907 -0.273
H 2.881 3.069 0.047
H 2.271 -1.026 1.146
H 0.071 -1.760 0.592
H -0.370 1.122 -0.496
H -2.586 0.390 -1.053
H -3.717 -1.701 -0.807

Frequencies (harmonic, cm-1): 23, 106, 116, 159, 249, 325, 382, 532, 551, 617, 653, 716, 724, 748, 787, 933, 947, 983, 985, 1098, 1212, 1264, 1357, 1443, 1593, 1654, 2151, 2732, 3167, 3182, 3192, 3212, 3462
Zero-point energy: 246.8 kJ/mol
Entropy at 298.15 K (vibrations below 60 cm^-1 counted as 60): 374.9 J/(mol K)
Rotational constants (GHz): 8.667, 0.859, 0.781

C#C/C=C\C=C\S, C6H6S

13
C6H6S
C 1.128 -2.332 1.570
C 0.690 -2.000 0.493
C 0.176 -1.624 -0.779
C -0.248 -0.376 -1.072
C -0.238 0.729 -0.144
C -0.673 1.953 -0.488
S -0.723 3.373 0.521
H 1.511 -2.624 2.515
H 0.132 -2.393 -1.536
H -0.624 -0.185 -2.069
H 0.138 0.541 0.855
H -1.049 2.141 -1.486
H -0.221 2.798 1.620

Frequencies (harmonic, cm-1): 85, 125, 154, 205, 276, 320, 365, 400, 528, 612, 654, 674, 752, 823, 834, 930, 949, 973, 993, 1140, 1230, 1282, 1316, 1428, 1603, 1656, 2150, 2704, 3164, 3170, 3175, 3194, 3463
Zero-point energy: 247.2 kJ/mol
Entropy at 298.15 K (vibrations below 60 cm^-1 counted as 60): 369.6 J/(mol K)
Rotational constants (GHz): 5.562, 0.857, 0.743

CSc1cccc2ccc(C(C)C)cc12, C14H16S

31
C14H16S
C -1.463 -3.387 0.258
S -2.529 -2.282 -0.697
C -1.302 -1.448 -1.667
C -1.191 -1.765 -3.001
C -0.238 -1.127 -3.822
C 0.606 -0.187 -3.291
C 0.517 0.168 -1.924
C 1.373 1.146 -1.359
C 1.270 1.495 -0.040
C 0.295 0.895 0.797
C 0.184 1.305 2.246
C -0.203 2.777 2.377
C 1.478 1.017 3.005
C -0.541 -0.055 0.264
C -0.454 -0.452 -1.094
H -2.113 -3.952 0.921
H -0.938 -4.070 -0.405
H -0.747 -2.820 0.850
H -1.844 -2.520 -3.416
H -0.172 -1.393 -4.867
H 1.349 0.299 -3.909
H 2.114 1.617 -1.993
H 1.936 2.245 0.366
H -0.612 0.703 2.690
H -1.139 2.984 1.860
H 0.567 3.420 1.948
H -0.319 3.050 3.426
H 2.306 1.597 2.596
H 1.372 1.283 4.056
H 1.744 -0.038 2.941
H -1.306 -0.506 0.882

Frequencies (harmonic, cm-1): 39, 64, 72, 108, 136, 166, 174, 192, 228, 236, 264, 268, 297, 376, 390, 423, 434, 453, 524, 552, 560, 560, 681, 688, 695, 726, 764, 803, 845, 848, 858, 919, 930, 934, 934, 973, 978, 981, 991, 994, 1008, 1062, 1076, 1139, 1162, 1167, 1180, 1204, 1232, 1255, 1282, 1331, 1351, 1353, 1364, 1398, 1402, 1411, 1423, 1472, 1473, 1479, 1492, 1493, 1497, 1509, 1516, 1544, 1609, 1636, 1673, 3031, 3033, 3040, 3045, 3104, 3110, 3115, 3117, 3137, 3145, 3169, 3176, 3179, 3188, 3192, 3205
Zero-point energy: 683.3 kJ/mol
Entropy at 298.15 K (vibrations below 60 cm^-1 counted as 60): 501.8 J/(mol K)
Rotational constants (GHz): 0.800, 0.386, 0.287